## Reaction enthalpies from bond strengths (computed, gas phase, 298.15 K, bond dissociation enthalpies in kJ/mol, ±2 kJ/mol)

Nc1ccc(-c2ccc([N+](=O)[O-])s2)cc1 + Cl -> Nc1ccc(-c2ccc([N+](=O)[O-])s2)c(Cl)c1 + [H][H]: ΔH 70.6 kJ/mol
  broken: C-H in Nc1ccc(-c2ccc([N+](=O)[O-])s2)cc1 471.1, Cl-H in Cl 431.1
  formed: C-Cl in Nc1ccc(-c2ccc([N+](=O)[O-])s2)c(Cl)c1 396.2, H-H in [H][H] 435.4

CC#CC(F)F + CCl -> CC#CC + FC(F)Cl: ΔH -19.2 kJ/mol
  broken: C-C in CC#CC(F)F 515.6, C-Cl in CCl 349.7
  formed: C-C in CC#CC 523.6, C-Cl in FC(F)Cl 360.9

CSc1ccc(Cl)o1 + S -> Sc1ccc(Cl)o1 + CS: ΔH 16.7 kJ/mol
  broken: C-S in CSc1ccc(Cl)o1 395.5, S-H in S 380.5
  formed: C-S in Sc1ccc(Cl)o1 399.0, S-H in CS 360.3

C=CCCOC(F)(F)F + C -> C=CCC(C)OC(F)(F)F + [H][H]: ΔH 37.0 kJ/mol
  broken: C-H in C=CCCOC(F)(F)F 415.1, C-H in C 438.0
  formed: C-C in C=CCC(C)OC(F)(F)F 380.7, H-H in [H][H] 435.4

COC1CCCCC1CO + Br -> COC1CCCCC1Br + CO: ΔH 32.7 kJ/mol
  broken: C-C in COC1CCCCC1CO 369.3, Br-H in Br 364.7
  formed: C-Br in COC1CCCCC1Br 299.7, C-H in CO 401.6